## Isomers (calculated, isolated molecules, 298.15 K)

### C7H14O2 (±0.19 kcal/mol)

| isomer | ΔH relative to the lowest isomer listed (kcal/mol) |
| --- | --- |
| CO/C=C/OCC(C)C | 0.0 |
| CO/C=C\OCC(C)C | 0.7 |

### C10H16O (±0.5 kcal/mol)

| isomer | ΔH relative to the lowest isomer listed (kcal/mol) |
| --- | --- |
| COCCC=C=CC1CCC1 | 40.3 |
| OCCCC=C=CC1CCC1 | 30.9 |
| O/C(=C\C1CC1)CC1CCC1 | 18.3 |
| C=C(C)C/C(O)=C/C1CCC1 | 9.5 |
| OCCC=C=CCC1CCC1 | 30.3 |
| CC(=O)C=C=CCC(C)(C)C | 0.0 |